**Electron affinities of radicals, computed (gas phase, 298.15 K, ±0.4 kcal/mol)**

radical,anion,electron affinity (kcal/mol)
CC(C)[SiH2][CH]C#N,CC(C)[SiH2][CH-]C#N,51.6
[CH2]C(=O)[SiH2]CS,[CH2-]C(=O)[SiH2]CS,58.1
CC(=O)[SiH2]C[S],CC(=O)[SiH2]C[S-],58.5